Conformers (computed, isolated molecules, atoms numbered as in the SMILES, hydrogens last, ±0.004 eV)

C=Cc1cccc(NC(=O)CN(C)C)c1:

conformer	shape	ΔE (eV)
1	C1-C2-C3-C4 -180°; C6-C7-N8-C9 176°; C7-N8-C9-O10 3°; N8-C9-C11-N12 25°; C9-C11-N12-C13 77°; hydrogen bond N8-H···N12 2.13 Å	0.000
2	C1-C2-C3-C4 -1°; C6-C7-N8-C9 177°; C7-N8-C9-O10 2°; N8-C9-C11-N12 26°; C9-C11-N12-C13 76°; hydrogen bond N8-H···N12 2.14 Å	0.012
3	C1-C2-C3-C4 -174°; C6-C7-N8-C9 -2°; C7-N8-C9-O10 2°; N8-C9-C11-N12 26°; C9-C11-N12-C13 76°; hydrogen bond N8-H···N12 2.14 Å	0.014
4	C1-C2-C3-C4 178°; C6-C7-N8-C9 -179°; C7-N8-C9-O10 -1°; N8-C9-C11-N12 111°; C9-C11-N12-C13 -58°	0.231

C=Cc1cccc(NC(=O)CN)c1:

conformer	shape	ΔE (eV)
1	C1-C2-C3-C4 -179°; C6-C7-N8-C9 179°; C7-N8-C9-O10 1°; N8-C9-C11-N12 -14°; C9-C11-N12-H23 -91°; hydrogen bond N8-H···N12 2.09 Å	0.000
2	C1-C2-C3-C4 -7°; C6-C7-N8-C9 -178°; C7-N8-C9-O10 -1°; N8-C9-C11-N12 14°; C9-C11-N12-H23 -151°; hydrogen bond N8-H···N12 2.10 Å	0.012
3	C1-C2-C3-C4 -5°; C6-C7-N8-C9 -2°; C7-N8-C9-O10 1°; N8-C9-C11-N12 -15°; C9-C11-N12-H23 -89°; hydrogen bond N8-H···N12 2.10 Å	0.014
4	C1-C2-C3-C4 168°; C6-C7-N8-C9 -4°; C7-N8-C9-O10 1°; N8-C9-C11-N12 -14°; C9-C11-N12-H23 -91°; hydrogen bond N8-H···N12 2.10 Å	0.015

C=Cc1cccc(NC(=O)CNC(C)=O)c1:

conformer	shape	ΔE (eV)
1	C1-C2-C3-C4 -177°; C6-C7-N8-C9 7°; C7-N8-C9-O10 -4°; N8-C9-C11-N12 -68°; C9-C11-N12-C13 83°; hydrogen bond N8-H···O15 1.95 Å	0.000
2	C1-C2-C3-C4 1°; C6-C7-N8-C9 4°; C7-N8-C9-O10 -3°; N8-C9-C11-N12 -67°; C9-C11-N12-C13 83°; hydrogen bond N8-H···O15 1.95 Å	0.001
3	C1-C2-C3-C4 -4°; C6-C7-N8-C9 175°; C7-N8-C9-O10 3°; N8-C9-C11-N12 66°; C9-C11-N12-C13 -83°; hydrogen bond N8-H···O15 1.95 Å	0.002
4	C1-C2-C3-C4 12°; C6-C7-N8-C9 -177°; C7-N8-C9-O10 -4°; N8-C9-C11-N12 -67°; C9-C11-N12-C13 83°; hydrogen bond N8-H···O15 1.95 Å	0.003

C=Cc1cccc(NC(=O)COC)c1:

conformer	shape	ΔE (eV)
1	C1-C2-C3-C4 -178°; C6-C7-N8-C9 179°; C7-N8-C9-O10 0°; N8-C9-C11-O12 2°; C9-C11-O12-C13 -178°; hydrogen bond N8-H···O12 2.04 Å	0.000
2	C1-C2-C3-C4 0°; C6-C7-N8-C9 179°; C7-N8-C9-O10 0°; N8-C9-C11-O12 0°; C9-C11-O12-C13 -179°; hydrogen bond N8-H···O12 2.04 Å	0.012
3	C1-C2-C3-C4 -169°; C6-C7-N8-C9 2°; C7-N8-C9-O10 1°; N8-C9-C11-O12 0°; C9-C11-O12-C13 178°; hydrogen bond N8-H···O12 2.03 Å	0.015
4	C1-C2-C3-C4 179°; C6-C7-N8-C9 -178°; C7-N8-C9-O10 0°; N8-C9-C11-O12 18°; C9-C11-O12-C13 83°; hydrogen bond N8-H···O12 2.13 Å	0.024